Cactus cut from silicon carbide, C11H34Si12, heated, 1.5 ps at each temperature, calculated

| temperature (K) | bonds left from before heating | pieces | outcome |
| --- | --- | --- | --- |
| 300 | 100% | 1 | holds its shape |
| 700 | 100% | 1 | holds its shape |
| 1100 | 100% | 1 | holds its shape |
| 1600 | 100% | 1 | holds its shape |
| 2200 | 100% | 1 | holds its shape |

* * *

Dumbbell cut from lithium fluoride, Li16F16, heated, 1.5 ps at each temperature

| temperature (K) | bonds left from before heating | pieces | outcome |
| --- | --- | --- | --- |
| 300 | 100% | 1 | bends but holds |
| 700 | 94% | 1 | bends but holds |
| 1100 | 96% | 1 | bends but holds |
| 1600 | 80% | 1 | rearranges |
| 2200 | 46% | 1 | loses its order |